# Geometry and vibrations, calculated (gas phase, Å, at the energy minimum)

## O=CC1CC1 (formylcyclopropane), C4H6O

11
O=CC1CC1 C4H6O
C 0.7763 -0.8650 -0.0329
C 0.2230 0.5195 0.2414
H 0.8272 0.3420 -1.8877
H 0.1954 -1.6788 0.3728
H 1.8486 -0.9739 0.0032
H -0.8062 -0.3893 -1.4811
C -1.0532 0.5916 0.9802
H 0.9248 1.3199 0.4186
O -1.9323 -0.2352 0.8823
H -1.1787 1.4598 1.6488
C 0.1750 -0.0906 -1.1457

Vibrational wavenumbers, cm⁻¹: 116, 248, 301, 677, 795, 821, 836, 846, 992, 1044, 1063, 1099, 1106, 1128, 1218, 1221, 1400, 1428, 1463, 1501, 1762, 2946, 3154, 3156, 3198, 3247, 3260
Zero-point energy: 57.2 kcal/mol
Entropy at 298.15 K (vibrations below 60 cm^-1 counted as 60): 299.8 J/(mol K)
Rotational constants (GHz): 11.502, 4.046, 3.891

## O=C[C@@H]1C[C@@H]1B(O)O, C4H7BO3

15
O=C[C@@H]1C[C@@H]1B(O)O C4H7BO3
C 1.7693 0.7875 0.0313
O 2.5395 1.7151 0.1360
B -1.0072 -0.2035 -0.9873
H -2.6434 0.8713 -1.0115
C -0.6818 0.0154 0.5209
O -2.1105 0.3289 -1.5920
C 0.2681 -0.8977 1.2411
H -1.4815 0.4136 1.1331
H 1.8477 0.0750 -0.8058
H 0.6728 1.2030 1.8395
H 0.0441 -1.1774 2.2583
O -0.1782 -0.9709 -1.7485
C 0.6899 0.5209 1.0025
H 0.7488 -1.6573 0.6413
H -0.4775 -1.0237 -2.6589

Vibrational wavenumbers, cm⁻¹: 41, 88, 170, 186, 297, 310, 383, 488, 507, 518, 586, 677, 742, 835, 880, 898, 958, 1011, 1031, 1044, 1067, 1089, 1133, 1202, 1210, 1285, 1354, 1422, 1443, 1457, 1497, 1765, 2974, 3147, 3149, 3195, 3244, 3855, 3897
Zero-point energy: 73.0 kcal/mol
Entropy at 298.15 K (vibrations below 60 cm^-1 counted as 60): 374.9 J/(mol K)
Rotational constants (GHz): 3.208, 1.324, 1.181